Computed conformers (isolated molecules, atoms numbered as in the SMILES, hydrogens last, machine-learned potential, ±0.1 kcal/mol)

**C=Cc1ccc2cc(OC)oc2c1**

| conformer | shape | ΔE (kcal/mol) |
| --- | --- | --- |
| 1 | C1-C2-C3-C4 -177°; C7-C8-O9-C10 1° | 0.00 |
| 2 | C1-C2-C3-C4 -4°; C7-C8-O9-C10 1° | 0.07 |
| 3 | C1-C2-C3-C4 -178°; C7-C8-O9-C10 -174° | 1.53 |
| 4 | C1-C2-C3-C4 -3°; C7-C8-O9-C10 174° | 1.59 |

**C=Cc1ccc2cc(S)oc2c1**

| conformer | shape | ΔE (kcal/mol) |
| --- | --- | --- |
| 1 | C1-C2-C3-C4 -3°; C7-C8-S9-H19 -124° | 0.00 |
| 2 | C1-C2-C3-C4 168°; C7-C8-S9-H19 -125° | 0.13 |
| 3 | C1-C2-C3-C4 -2°; C7-C8-S9-H19 -1° | 1.11 |

**CC(=O)Nc1cc2ccc(C(C)=O)cc2o1**

| conformer | shape | ΔE (kcal/mol) |
| --- | --- | --- |
| 1 | C1-C2-N4-C5 -179°; C2-N4-C5-C6 -1°; C9-C10-C11-C12 0° | 0.00 |
| 2 | C1-C2-N4-C5 179°; C2-N4-C5-C6 0°; C9-C10-C11-C12 -180° | 0.43 |
| 3 | C1-C2-N4-C5 0°; C2-N4-C5-C6 -1°; C9-C10-C11-C12 -1° | 2.66 |
| 4 | C1-C2-N4-C5 1°; C2-N4-C5-C6 0°; C9-C10-C11-C12 -180° | 2.88 |
| 5 | C1-C2-N4-C5 1°; C2-N4-C5-C6 179°; C9-C10-C11-C12 0° | 3.65 |

**CC(=O)Nc1cc2ccc(C)cc2o1**

| conformer | shape | ΔE (kcal/mol) |
| --- | --- | --- |
| 1 | C1-C2-N4-C5 -179°; C2-N4-C5-C6 0° | 0.00 |
| 2 | C1-C2-N4-C5 -1°; C2-N4-C5-C6 0° | 2.26 |
| 3 | C1-C2-N4-C5 -1°; C2-N4-C5-C6 -178° | 3.48 |
| 4 | C1-C2-N4-C5 -178°; C2-N4-C5-C6 179° | 6.03 |

**CC(=O)Nc1cc2ccc(C3CC3)cc2o1**

| conformer | shape | ΔE (kcal/mol) |
| --- | --- | --- |
| 1 | C1-C2-N4-C5 179°; C2-N4-C5-C6 0°; C9-C10-C11-C12 -146° | 0.00 |
| 2 | C1-C2-N4-C5 179°; C2-N4-C5-C6 1°; C9-C10-C11-C12 56° | 0.69 |
| 3 | C1-C2-N4-C5 0°; C2-N4-C5-C6 0°; C9-C10-C11-C12 127° | 2.96 |
| 4 | C1-C2-N4-C5 2°; C2-N4-C5-C6 177°; C9-C10-C11-C12 -35° | 3.49 |
| 5 | C1-C2-N4-C5 1°; C2-N4-C5-C6 179°; C9-C10-C11-C12 57° | 4.15 |

**CC(=O)Nc1cc2ccccc2o1**

| conformer | shape | ΔE (kcal/mol) |
| --- | --- | --- |
| 1 | C1-C2-N4-C5 179°; C2-N4-C5-C6 0° | 0.00 |
| 2 | C1-C2-N4-C5 0°; C2-N4-C5-C6 1° | 2.31 |
| 3 | C1-C2-N4-C5 0°; C2-N4-C5-C6 179° | 3.51 |
| 4 | C1-C2-N4-C5 -178°; C2-N4-C5-C6 178° | 6.04 |